# Computed electron affinities of radicals (isolated molecules, 298.15 K, machine-learned potential, ±2 kJ/mol)

{"radical": "CCc1c(N[NH])ccc2ncn(C(CC)Oc3ccoc3)c12", "anion": "CCc1c(N[NH-])ccc2ncn(C(CC)Oc3ccoc3)c12", "electron_affinity_kj_per_mol": 71.3}
{"radical": "CCc1c([N]N)ccc2ncn(C(CC)Oc3ccoc3)c12", "anion": "CCc1c([N-]N)ccc2ncn(C(CC)Oc3ccoc3)c12", "electron_affinity_kj_per_mol": 120.8}
{"radical": "CC(=O)NC1CC[N]1", "anion": "CC(=O)NC1CC[N-]1", "electron_affinity_kj_per_mol": 123.0}
{"radical": "CC=C[CH]C#N", "anion": "CC=C[CH-]C#N", "electron_affinity_kj_per_mol": 147.1}
{"radical": "C[Si](C)(C)COCO[CH]C(=O)O", "anion": "C[Si](C)(C)COCO[CH-]C(=O)O", "electron_affinity_kj_per_mol": 156.8}
{"radical": "[CH2]C(=O)NC1CCN1", "anion": "[CH2-]C(=O)NC1CCN1", "electron_affinity_kj_per_mol": 158.8}
{"radical": "CSCOC(=O)[CH]C(C)C", "anion": "CSCOC(=O)[CH-]C(C)C", "electron_affinity_kj_per_mol": 177.9}
{"radical": "CN(C)[CH]C(=O)C=CCC(N)=O", "anion": "CN(C)[CH-]C(=O)C=CCC(N)=O", "electron_affinity_kj_per_mol": 190.9}
{"radical": "[NH]c1nc2ccc(C3CC3)cc2[nH]1", "anion": "[NH-]c1nc2ccc(C3CC3)cc2[nH]1", "electron_affinity_kj_per_mol": 205.6}
{"radical": "CN(C)CC(=O)C=C[CH]C(N)=O", "anion": "CN(C)CC(=O)C=C[CH-]C(N)=O", "electron_affinity_kj_per_mol": 227.6}
{"radical": "NC1=Nc2ccc(C3CC3)cc2[N]1", "anion": "Nc1nc2ccc(C3CC3)cc2[n-]1", "electron_affinity_kj_per_mol": 245.7}
{"radical": "[O]CC(CO)C1CCC1", "anion": "[O-]CC(CO)C1CCC1", "electron_affinity_kj_per_mol": 252.9}
{"radical": "CC(=O)[N]C1CCN1", "anion": "CC(=O)[N-]C1CCN1", "electron_affinity_kj_per_mol": 274.6}
{"radical": "CS(=O)[CH]C(=O)C=C(O)B(O)O", "anion": "CS(=O)[CH-]C(=O)C=C(O)B(O)O", "electron_affinity_kj_per_mol": 313.9}
{"radical": "CN(C)CC(=O)C=CCC([NH])=O", "anion": "CN(C)CC(=O)C=CCC([NH-])=O", "electron_affinity_kj_per_mol": 314.4}
{"radical": "C[Si](C)(C)COCOCC([O])=O", "anion": "C[Si](C)(C)COCOCC(=O)[O-]", "electron_affinity_kj_per_mol": 362.5}
{"radical": "CS(=O)CC(=O)C=C([O])B(O)O", "anion": "CS(=O)CC(=O)C=C([O-])B(O)O", "electron_affinity_kj_per_mol": 375.2}